# Reaction energies (computed, isolated molecules, 298.15 K, ±3 kJ/mol)

{"reaction": "COC(=O)C1CCN(OC)CC1 + water (O) ⇌ methanol (CO) + CON1CCC(C(=O)O)CC1", "type": "hydrolysis of the C(=O)-O bond", "heat_of_reaction_kj_per_mol": 23, "delta_g_kj_per_mol": 19}
{"reaction": "COCC(=O)N=CCCO ⇌ COCC(=O)N=CCC=O + hydrogen ([H][H])", "type": "loss of hydrogen from the alcohol", "heat_of_reaction_kj_per_mol": 87, "delta_g_kj_per_mol": 48}
{"reaction": "O=Cc1ncc(C(F)(F)F)cn1 + water (O) ⇌ OC(O)c1ncc(C(F)(F)F)cn1", "type": "hydration of the carbonyl group", "heat_of_reaction_kj_per_mol": -43, "delta_g_kj_per_mol": 5}
{"reaction": "COc1ccc(C(O)=CC(=O)CC(C)=O)cc1 + nitric acid (O[N+](=O)[O-]) ⇌ COc1ccc(C(O)=CC(=O)CC(C)=O)c([N+](=O)[O-])c1 + water (O)", "type": "nitration of the aromatic ring with nitric acid", "heat_of_reaction_kj_per_mol": -98, "delta_g_kj_per_mol": -90}
{"reaction": "CSCOCCc1cncc2cnccc12 + chlorine (ClCl) ⇌ CSCOCCc1cnc(Cl)c2cnccc12 + hydrogen chloride (Cl)", "type": "chlorination of the aromatic ring", "heat_of_reaction_kj_per_mol": -123, "delta_g_kj_per_mol": -122}
{"reaction": "OCC1CCC(Cl)C1 + chlorine (ClCl) ⇌ OCC1CCC(Cl)C1Cl + hydrogen chloride (Cl)", "type": "chlorination of a saturated carbon", "heat_of_reaction_kj_per_mol": -127, "delta_g_kj_per_mol": -124}